## Computed bond strengths (isolated molecules, 298.15 K, some bonds left out, from a machine-learned potential, ±0.6 kcal/mol)

### CC(=O)NC1CC(O)(F)SCN1

| bond | radicals formed | bond dissociation enthalpy (kcal/mol) |
| --- | --- | --- |
| C-C | [CH3] + O=[C]NC1CC(O)(F)SCN1 | 89.0 |
| C-N | C[C]=O + [NH]C1CC(O)(F)SCN1 | 97.7 |
| C-O | CC(=O)NC1C[C](F)SCN1 + [OH] | 102.1 |
| C-F | CC(=O)NC1C[C](O)SCN1 + [F] | 114.3 |
| C-H | [CH2]C(=O)NC1CC(O)(F)SCN1 + [H] | 98.3 |
| N-H | CC(=O)[N]C1CC(O)(F)SCN1 + [H] | 110.2 |
| C-H | CC(=O)N[C]1CC(O)(F)SCN1 + [H] | 92.9 |
| C-H | CC(=O)NC1[CH]C(O)(F)SCN1 + [H] | 102.8 |
| O-H | CC(=O)NC1CC([O])(F)SCN1 + [H] | 99.1 |
| C-H | CC(=O)NC1CC(O)(F)S[CH]N1 + [H] | 89.0 |
| N-H | CC(=O)NC1CC(O)(F)SC[N]1 + [H] | 98.0 |

### CC(=O)NC1CC1NCc1nnc[nH]1

| bond | radicals formed | bond dissociation enthalpy (kcal/mol) |
| --- | --- | --- |
| C-C | [CH3] + O=[C]NC1CC1NCc1nnc[nH]1 | 90.7 |
| C-N | C[C]=O + [NH]C1CC1NCc1nnc[nH]1 | 96.7 |
| C-N | CC([NH])=O + [CH]1CC1NCc1nnc[nH]1 | 112.2 |
| C-N | CC(=O)NC1[CH]C1 + [NH]Cc1nnc[nH]1 | 101.0 |
| C-N | CC(=O)NC1CC1[NH] + [CH2]c1nnc[nH]1 | 76.8 |
| C-C | [CH2]NC1CC1NC(C)=O + [c]1nnc[nH]1 | 112.7 |
| C-H | [CH2]C(=O)NC1CC1NCc1nnc[nH]1 + [H] | 98.5 |
| C-H | CC(=O)N[C]1CC1NCc1nnc[nH]1 + [H] | 104.0 |
| C-H | CC(=O)NC1[CH]C1NCc1nnc[nH]1 + [H] | 111.2 |
| C-H | CC(=O)NC1C[C]1NCc1nnc[nH]1 + [H] | 99.4 |
| N-H | CC(=O)NC1CC1[N]Cc1nnc[nH]1 + [H] | 94.3 |
| C-H | CC(=O)NC1CC1N[CH]c1nnc[nH]1 + [H] | 93.3 |
| C-H | CC(=O)NC1CC1NCc1nn[c][nH]1 + [H] | 118.0 |
| N-H | CC(=O)NC1CC1NCC1=NN=C[N]1 + [H] | 109.2 |